**Calculated bond dissociation enthalpies (gas phase, 298.15 K, some bonds left out, ±0.5 kcal/mol)**

CS(=O)c1ccc(F)s1

| bond | radicals formed | bond dissociation enthalpy (kcal/mol) |
| --- | --- | --- |
| C-S | methyl radical ([CH3]) + O=[S]c1ccc(F)s1 | 51.0 |
| C-S | C[S]=O + Fc1cc[c]s1 | 68.6 |
| C-F | CS(=O)c1cc[c]s1 + fluorine atom ([F]) | 123.2 |
| C-H | [CH2]S(=O)c1ccc(F)s1 + hydrogen atom ([H]) | 101.6 |
| C-H | CS(=O)c1[c]cc(F)s1 + hydrogen atom ([H]) | 115.7 |
| C-H | CS(=O)c1c[c]c(F)s1 + hydrogen atom ([H]) | 117.7 |

COCC(=O)CC1CO1

| bond | radicals formed | bond dissociation enthalpy (kcal/mol) |
| --- | --- | --- |
| C-O | methyl radical ([CH3]) + [O]CC(=O)CC1CO1 | 83.1 |
| C-O | methoxy radical (C[O]) + [CH2]C(=O)CC1CO1 | 77.9 |
| C-C | [CH2]OC + O=[C]CC1CO1 | 79.5 |
| C-C | COC[C]=O + [CH2]C1CO1 | 81.1 |
| C-C | [CH2]C(=O)COC + [CH]1CO1 | 89.0 |
| C-H | [CH2]OCC(=O)CC1CO1 + hydrogen atom ([H]) | 97.0 |
| C-H | CO[CH]C(=O)CC1CO1 + hydrogen atom ([H]) | 84.0 |
| C-H | COCC(=O)[CH]C1CO1 + hydrogen atom ([H]) | 89.9 |
| C-H | COCC(=O)C[C]1CO1 + hydrogen atom ([H]) | 102.3 |
| C-H | COCC(=O)CC1[CH]O1 + hydrogen atom ([H]) | 103.8 |

O=C(CC1CO1)SCO

| bond | radicals formed | bond dissociation enthalpy (kcal/mol) |
| --- | --- | --- |
| C-C | O=[C]SCO + [CH2]C1CO1 | 81.4 |
| C-C | [CH2]C(=O)SCO + [CH]1CO1 | 89.9 |
| C-S | O=[C]CC1CO1 + OC[S] | 76.6 |
| C-S | O=C([S])CC1CO1 + [CH2]O | 76.5 |
| C-O | [CH2]SC(=O)CC1CO1 + hydroxyl radical ([OH]) | 90.0 |
| C-H | O=C([CH]C1CO1)SCO + hydrogen atom ([H]) | 90.8 |
| C-H | O=C(C[C]1CO1)SCO + hydrogen atom ([H]) | 102.3 |
| C-H | O=C(CC1[CH]O1)SCO + hydrogen atom ([H]) | 103.6 |
| C-H | O=C(CC1CO1)S[CH]O + hydrogen atom ([H]) | 92.4 |
| O-H | [O]CSC(=O)CC1CO1 + hydrogen atom ([H]) | 108.1 |

COC(=O)C=CBr

| bond | radicals formed | bond dissociation enthalpy (kcal/mol) |
| --- | --- | --- |
| C-O | methyl radical ([CH3]) + [O]C(=O)C=CBr | 89.0 |
| C-O | methoxy radical (C[O]) + O=[C]C=CBr | 100.2 |
| C-C | CO[C]=O + [CH]=CBr | 103.9 |
| C-Br | [CH]=CC(=O)OC + bromine atom ([Br]) | 81.0 |
| C-H | [CH2]OC(=O)C=CBr + hydrogen atom ([H]) | 99.3 |
| C-H | COC(=O)[C]=CBr + hydrogen atom ([H]) | 113.0 |
| C-H | COC(=O)C=[C]Br + hydrogen atom ([H]) | 109.5 |

O=C(O)N(F)CCO

| bond | radicals formed | bond dissociation enthalpy (kcal/mol) |
| --- | --- | --- |
| C-N | O=[C]O + OCC[N]F | 77.8 |
| F-N | O=C(O)[N]CCO + fluorine atom ([F]) | 68.1 |
| C-N | O=C(O)[N]F + [CH2]CO | 82.7 |
| C-O | [CH2]CN(F)C(=O)O + hydroxyl radical ([OH]) | 95.3 |
| O-H | [O]C(=O)N(F)CCO + hydrogen atom ([H]) | 110.5 |
| C-H | O=C(O)N(F)C[CH]O + hydrogen atom ([H]) | 93.3 |
| O-H | [O]CCN(F)C(=O)O + hydrogen atom ([H]) | 106.8 |

CCc1cocc1OC

| bond | radicals formed | bond dissociation enthalpy (kcal/mol) |
| --- | --- | --- |
| C-C | methyl radical ([CH3]) + [CH2]c1cocc1OC | 78.5 |
| C-C | ethyl radical ([CH2]C) + COc1[c]coc1 | 110.9 |
| C-O | CCc1[c]coc1 + methoxy radical (C[O]) | 105.2 |
| C-O | CCc1cocc1[O] + methyl radical ([CH3]) | 58.8 |
| C-H | [CH2]Cc1cocc1OC + hydrogen atom ([H]) | 102.2 |
| C-H | C[CH]c1cocc1OC + hydrogen atom ([H]) | 88.3 |
| C-H | CCc1[c]occ1OC + hydrogen atom ([H]) | 119.4 |
| C-H | CCc1co[c]c1OC + hydrogen atom ([H]) | 120.3 |
| C-H | [CH2]Oc1cocc1CC + hydrogen atom ([H]) | 98.2 |

NS(=O)(=O)c1cnon1

| bond | radicals formed | bond dissociation enthalpy (kcal/mol) |
| --- | --- | --- |
| N-S | amino radical ([NH2]) + O=[S](=O)c1cnon1 | 81.4 |
| C-S | N[S](=O)=O + [c]1cnon1 | 85.0 |
| N-H | [NH]S(=O)(=O)c1cnon1 + hydrogen atom ([H]) | 109.5 |
| C-H | NS(=O)(=O)c1[c]non1 + hydrogen atom ([H]) | 121.6 |

CSC1NCCCO1

| bond | radicals formed | bond dissociation enthalpy (kcal/mol) |
| --- | --- | --- |
| C-S | methyl radical ([CH3]) + [S]C1NCCCO1 | 75.1 |
| C-S | C[S] + [CH]1NCCCO1 | 68.2 |
| C-H | [CH2]SC1NCCCO1 + hydrogen atom ([H]) | 93.5 |
| C-H | CS[C]1NCCCO1 + hydrogen atom ([H]) | 89.8 |
| N-H | CSC1[N]CCCO1 + hydrogen atom ([H]) | 96.3 |
| C-H | CSC1N[CH]CCO1 + hydrogen atom ([H]) | 92.4 |
| C-H | CSC1NC[CH]CO1 + hydrogen atom ([H]) | 101.0 |
| C-H | CSC1NCC[CH]O1 + hydrogen atom ([H]) | 96.2 |